## Proton affinities (computed, isolated molecules, 298.15 K, ±0.5 kcal/mol)

### O=CCC=NCCO

ion formed	atom	proton affinity (kcal/mol)
O=CCC=[NH+]CCO	N	228.0
O=CCC=NCC[OH2+]	O	207.9

### NC(=O)c1csc(S)n1

ion formed	atom	proton affinity (kcal/mol)
NC(=O)c1csc(S)[nH+]1	N	214.2
NC(=[OH+])c1csc(S)n1	O	212.4
NC(=O)c1csc([SH2+])n1	S	174.9

### O=[N+]([O-])c1cccnn1

ion formed	atom	proton affinity (kcal/mol)
O=[N+]([O-])c1cccn[nH+]1	N	204.3
O=[N+]([O-])c1ccc[nH+]n1	N	204.1

### C=C(C)C(O)(O)COC

ion formed	atom	proton affinity (kcal/mol)
C=C(C)C(O)(O)C[OH+]C	O	200.9
C=C(C)C(O)([OH2+])COC	O	198.4

### NC(C(=O)O)C(=O)O

ion formed	atom	proton affinity (kcal/mol)
[NH3+]C(C(=O)O)C(=O)O	N	209.5
NC(C(=O)O)C(O)=[OH+]	O	197.4